Isomers of C7H7ClO (calculated, isolated molecules, 298.15 K, from a machine-learned potential, ±0.19 kcal/mol)

isomer: enthalpy above the lowest of these (kcal/mol)
- C#C[C@@H](C=O)/C=C/CCl: 0.0
- C#C[C@@H](C=O)/C=C\CCl: 1.8